**Calculated geometry (isolated molecules, Å, at the energy minimum)**

18
C7H9NO
H -0.143 -0.301 2.288
H -2.102 -1.329 1.181
O 1.239 2.241 0.076
H 1.667 0.394 -0.861
H 1.294 2.584 -2.021
N 2.310 -1.845 1.032
H -1.004 -2.655 0.736
H -0.271 -1.379 -1.280
H -0.361 2.728 -1.234
C 0.632 2.294 -1.216
C 0.837 1.015 -0.539
C 1.282 -1.330 1.165
C -1.157 -1.581 0.705
H -1.878 -0.626 -1.224
C -0.987 -0.857 -0.647
C -0.022 -0.689 1.280
C -0.302 0.304 0.107
H -1.036 1.032 0.451
SMILES: N#C[C@@H]1CC[C@@H]1[C@H]1CO1

23
C9H10O3S
H 2.846 0.068 -1.038
S -2.449 1.578 0.826
H -0.651 0.456 -2.075
H -1.393 2.985 -2.308
C -1.340 -0.953 0.339
C -1.211 1.004 -1.332
C -1.601 2.367 -1.449
C -1.608 0.439 -0.152
H -2.234 -1.414 0.755
C -2.278 2.811 -0.350
H 1.845 -2.504 0.393
O 1.938 -0.489 2.193
C -0.280 -0.961 1.418
H -2.694 3.788 -0.173
C 1.133 -0.524 1.049
O 1.280 -1.348 -1.301
H 1.375 -0.800 2.917
H 1.072 0.465 0.584
O -0.513 -1.294 2.560
C 1.735 -1.482 0.047
C 2.635 -0.992 -0.991
H -0.988 -1.546 -0.506
H 3.382 -1.654 -1.406
SMILES: O=C(Cc1cccs1)[C@@H](O)[C@@H]1CO1

23
C9H10O3S
O 0.236 2.838 0.801
H 2.458 1.592 0.359
H 0.246 0.233 2.543
C 1.248 1.049 -1.311
O 1.850 -0.326 0.578
H 2.008 0.457 -3.289
H -1.031 1.472 2.464
C 1.930 0.168 -2.250
H -3.566 -1.394 -1.248
C -1.155 -1.539 1.084
C -1.227 -0.172 1.084
C -2.808 -1.222 -0.504
H 1.207 -0.890 0.127
C 0.439 1.655 0.958
C -2.065 -2.144 0.175
H -0.474 -2.086 1.721
H 0.837 1.991 -1.654
H 2.680 -0.515 -1.873
S -2.409 0.376 -0.040
C -0.406 0.800 1.879
H -2.161 -3.209 0.032
C 1.570 0.986 0.170
O 0.590 -0.118 -1.808
SMILES: O=C(Cc1cccs1)[C@@H](O)[C@H]1CO1